Electron affinities of radicals, calculated (isolated molecules, 298.15 K, machine-learned potential, ±0.5 kcal/mol):

radical: anion | electron affinity (kcal/mol)
CC(C)c1cccc([N]C(=O)CC#N)c1: CC(C)c1cccc([N-]C(=O)CC#N)c1 | 73.1
CC(C)c1cccc(NC(=O)[CH]C#N)c1: CC(C)c1cccc(NC(=O)[CH-]C#N)c1 | 68.2
[CH2]C(=O)Nc1cocc1C(C)(C)C: [CH2-]C(=O)Nc1cocc1C(C)(C)C | 41.6
CC(=O)[N]c1cocc1C(C)(C)C: CC(=O)[N-]c1cocc1C(C)(C)C | 60.2
[NH]CCC(=O)CBr: [NH-]CCC(=O)CBr | 34.9
NC[CH]C(=O)CBr: NC[CH-]C(=O)CBr | 54.3
NCCC(=O)[CH]Br: NCCC(=O)[CH-]Br | 52.9
CSN1CC(C[NH])CC1=O: CSN1CC(C[NH-])CC1=O | 31.9
CSN1CC(CN)[CH]C1=O: CSN1CC(CN)[CH-]C1=O | 41.9
[CH2]C(=O)OCBr: [CH2-]C(=O)OCBr | 54.2
[CH2]S(=O)C(Cl)CCCl: [CH2-]S(=O)C(Cl)CCCl | 52.0
CS(=O)[C](Cl)CCCl: CS(=O)[C-](Cl)CCCl | 48.8